Conformers, computed (isolated molecules, atoms numbered as in the SMILES, hydrogens last, from a machine-learned potential, ±0.004 eV):

O=C(Oc1ccn[nH]1)N1CNC[C@H]2CCCC[C@@H]21

conformer,shape,relative energy (eV)
1,O1-C2-O3-C4 -1°; C2-O3-C4-C5 -174°; O1-C2-N9-C10 157°; C12 on C13 equatorial; N9 on C18 equatorial; hydrogen bond N8-H···O1 2.05 Å,0.000
2,O1-C2-O3-C4 -6°; C2-O3-C4-C5 -171°; O1-C2-N9-C10 151°; C12 on C13 equatorial; N9 on C18 equatorial; hydrogen bond N8-H···O1 2.05 Å,0.064
3,O1-C2-O3-C4 3°; C2-O3-C4-C5 175°; O1-C2-N9-C10 -144°; C12 on C13 equatorial; N9 on C18 equatorial; hydrogen bond N8-H···O1 2.05 Å,0.089
4,O1-C2-O3-C4 4°; C2-O3-C4-C5 178°; O1-C2-N9-C10 17°; C12 on C13 equatorial; N9 on C18 equatorial; hydrogen bond N8-H···O1 2.04 Å,0.129

O=C(Oc1ccn[nH]1)c1ccc(C(=O)OC2(Cl)CC2)cc1

conformer,shape,relative energy (eV)
1,O1-C2-O3-C4 0°; C2-O3-C4-C5 -178°; O1-C2-C9-C10 -177°; C11-C12-C13-O14 -3°; C12-C13-O15-C16 178°; hydrogen bond N8-H···O1 2.08 Å,0.000
2,O1-C2-O3-C4 -1°; C2-O3-C4-C5 -178°; O1-C2-C9-C10 179°; C11-C12-C13-O14 177°; C12-C13-O15-C16 178°; hydrogen bond N8-H···O1 2.08 Å,0.001
3,O1-C2-O3-C4 0°; C2-O3-C4-C5 0°; O1-C2-C9-C10 -178°; C11-C12-C13-O14 -2°; C12-C13-O15-C16 179°,0.068

O=C(Oc1ccn[nH]1)c1ccccc1

conformer,shape,relative energy (eV)
1,O1-C2-O3-C4 0°; C2-O3-C4-C5 -180°; O1-C2-C9-C10 0°; hydrogen bond N8-H···O1 2.07 Å,0.000
2,O1-C2-O3-C4 0°; C2-O3-C4-C5 1°; O1-C2-C9-C10 0°,0.074

O=C(Oc1ccn[nH]1)c1cnno1

conformer,shape,relative energy (eV)
1,O1-C2-O3-C4 0°; C2-O3-C4-C5 180°; O1-C2-C9-C10 0°; hydrogen bond N8-H···O1 2.11 Å,0.000
2,O1-C2-O3-C4 0°; C2-O3-C4-C5 180°; O1-C2-C9-C10 180°; hydrogen bond N8-H···O1 2.10 Å,0.012
3,O1-C2-O3-C4 0°; C2-O3-C4-C5 -1°; O1-C2-C9-C10 -179°,0.066

17
O=C(Oc1ccn[nH]1)c1cnno1 conformer 1, 0.000 eV
O -0.72 -1.10 1.21
C -0.57 -0.78 0.06
O 0.15 0.25 -0.39
C 0.82 1.08 0.48
C 1.58 2.16 0.12
C 2.03 2.66 1.35
N 1.58 1.94 2.38
N 0.84 0.97 1.82
C -1.19 -1.52 -1.06
C -1.98 -2.62 -1.03
N -2.28 -2.91 -2.34
N -1.73 -2.08 -3.11
O -1.00 -1.15 -2.32
H 1.78 2.51 -0.88
H 2.67 3.51 1.54
H 0.37 0.28 2.38
H -2.35 -3.19 -0.20

17
O=C(Oc1ccn[nH]1)c1cnno1 conformer 2, 0.012 eV
O 0.56 -1.53 -1.16
C -0.23 -1.06 -0.38
O -0.16 0.16 0.18
C 0.89 1.00 -0.10
C 1.06 2.27 0.41
C 2.26 2.69 -0.18
N 2.78 1.77 -0.98
N 1.92 0.74 -0.92
C -1.44 -1.74 0.10
C -2.43 -1.37 0.96
N -3.30 -2.43 1.02
N -2.90 -3.37 0.28
O -1.69 -2.97 -0.34
H 0.41 2.78 1.09
H 2.77 3.63 -0.05
H 2.08 -0.11 -1.44
H -2.57 -0.47 1.51

17
O=C(Oc1ccn[nH]1)c1cnno1 conformer 3, 0.066 eV
O -1.83 0.61 0.23
C -1.06 -0.10 -0.34
O 0.27 -0.16 -0.12
C 0.83 0.64 0.84
C 0.38 1.59 1.72
C 1.56 1.98 2.39
N 2.63 1.33 1.96
N 2.16 0.51 1.01
C -1.42 -1.05 -1.40
C -0.69 -1.93 -2.14
N -1.58 -2.55 -2.99
N -2.74 -2.11 -2.81
O -2.69 -1.12 -1.78
H -0.62 1.94 1.85
H 1.66 2.71 3.18
H 2.78 -0.10 0.51
H 0.35 -2.17 -2.12

O=C(Oc1ccnc(B(O)O)c1)[C@H]1CC[C@H](S)C[C@@H]1O

conformer,shape,relative energy (eV)
1,O1-C2-O3-C4 -2°; C2-O3-C4-C5 -50°; N7-C8-B9-O10 -180°; C8-B9-O10-H23 180°; C8-B9-O11-H24 0°; C2 on C13 equatorial; S17 on C16 equatorial; O20 on C19 equatorial; hydrogen bond O11-H···N7 2.23 Å,0.000
2,O1-C2-O3-C4 -2°; C2-O3-C4-C5 -48°; N7-C8-B9-O10 -179°; C8-B9-O10-H23 0°; C8-B9-O11-H24 0°; C2 on C13 equatorial; S17 on C16 equatorial; O20 on C19 equatorial; hydrogen bond O11-H···N7 2.19 Å; hydrogen bond O20-H···O1 2.22 Å,0.112
3,O1-C2-O3-C4 1°; C2-O3-C4-C5 -133°; N7-C8-B9-O10 177°; C8-B9-O10-H23 -3°; C8-B9-O11-H24 1°; C2 on C13 equatorial; S17 on C16 equatorial; O20 on C19 equatorial; hydrogen bond O11-H···N7 2.18 Å,0.177
4,O1-C2-O3-C4 0°; C2-O3-C4-C5 139°; N7-C8-B9-O10 -175°; C8-B9-O10-H23 3°; C8-B9-O11-H24 -1°; C2 on C13 equatorial; S17 on C16 equatorial; O20 on C19 equatorial; hydrogen bond O11-H···N7 2.19 Å,0.212

O=C(Oc1ccnc(C(=O)O)c1[N+](=O)[O-])c1nc([N+](=O)[O-])[nH]c1F

conformer,shape,relative energy (eV)
1,O1-C2-O3-C4 8°; C2-O3-C4-C5 -41°; N7-C8-C9-O10 178°; C8-C9-O11-H27 0°; C8-C12-N13-O14 -88°; hydrogen bond O11-H···N7 1.99 Å,0.000
2,O1-C2-O3-C4 8°; C2-O3-C4-C5 -48°; N7-C8-C9-O10 165°; C8-C9-O11-H27 179°; C8-C12-N13-O14 -79°,0.121
3,O1-C2-O3-C4 9°; C2-O3-C4-C5 -87°; N7-C8-C9-O10 145°; C8-C9-O11-H27 179°; C8-C12-N13-O14 123°,0.131